Bonds broken and formed (computed, isolated molecules, 298.15 K, bond dissociation enthalpies in kcal/mol, ±0.6 kcal/mol)

C#CC1CCC(=O)C(C2CC2)C1 + chloromethane (CCl) -> methylcyclopropane (CC1CC1) + C#CC1CCC(=O)C(Cl)C1
Broken: C-C in C#CC1CCC(=O)C(C2CC2)C1 90.5, C-Cl in chloromethane (CCl) 83.6
Formed: C-C in methylcyclopropane (CC1CC1) 98.5, C-Cl in C#CC1CCC(=O)C(Cl)C1 74.9
ΔH = 174.1 - 173.4 = 0.7 kcal/mol